**Computed geometry (gas phase, Å, at the energy minimum)**

24
C8H11NO4
H 0.93 -3.65 0.80
C 1.80 -1.12 1.18
O 0.77 0.23 -1.14
H 2.47 0.54 2.48
C 1.95 0.32 1.55
C -0.97 2.15 -1.74
O -0.15 2.21 -0.57
O -3.07 1.40 -2.50
N -2.49 0.74 -0.41
H 0.37 -2.85 -0.66
H -1.76 0.58 0.27
C 0.35 -1.59 1.02
H -1.23 3.17 -1.98
H 2.25 -1.76 1.93
H 2.30 -1.33 0.24
C 0.69 1.17 -0.39
H -3.31 0.16 -0.36
C 0.19 -2.95 0.41
H -0.42 1.70 -2.57
H -0.81 -3.32 0.58
C -2.27 1.38 -1.58
C 1.46 1.35 0.86
O -0.60 -0.91 1.35
H 1.55 2.36 1.23

Structure: CC(=O)C/C=C\C(=O)OCC(N)=O

35
C12H18N2O2S
C -0.05 -1.18 -3.44
H 1.20 0.05 2.54
S 2.07 -1.71 -1.87
C -1.88 0.25 -2.85
H 1.09 -0.65 0.29
H -2.12 -0.48 0.86
O 2.10 -2.16 -0.50
H 1.44 1.68 1.90
C -0.12 -0.14 -1.22
C -1.25 -0.57 -3.78
H -1.69 -0.74 -4.76
C 0.68 0.97 2.25
N 0.45 0.08 0.01
C -1.39 -0.27 1.65
H 4.17 -0.74 -1.72
H 0.63 1.72 4.28
H -0.49 2.51 3.19
O 2.36 -2.63 -2.92
C -0.06 1.54 3.46
H -2.58 1.27 2.57
H -2.83 -0.32 3.26
H -0.74 1.59 0.79
H -0.94 -1.22 1.93
C -0.29 0.65 1.12
H -2.81 0.74 -3.11
C 0.51 -0.96 -2.18
H 3.18 0.01 -3.01
C -1.33 0.47 -1.60
H -1.85 1.10 -0.90
N -1.15 0.69 3.94
H -0.76 -0.16 4.33
H 0.47 -1.82 -4.13
C -2.07 0.35 2.87
C 3.19 -0.35 -1.99
H 2.87 0.42 -1.29

Structure: CS(=O)(=O)c1ccccc1NC1CCNCC1